Reaction enthalpies from bond strengths, computed (gas phase, 298.15 K, bond dissociation enthalpies in kJ/mol, ±2 kJ/mol)

FCCC(Cl)CF + BrBr (bromine) → FCC(Cl)CBr + FCBr: ΔH -4.7 kJ/mol
  broken: C-C in FCCC(Cl)CF 389.5, Br-Br in BrBr (bromine) 192.5
  formed: C-Br in FCC(Cl)CBr 294.8, C-Br in FCBr 291.9

O=CC(Cl)CCCO + C (methane) → CC(=O)C(Cl)CCCO + [H][H] (hydrogen): ΔH 20.8 kJ/mol
  broken: C-H in O=CC(Cl)CCCO 378.8, C-H in C (methane) 438.0
  formed: C-C in CC(=O)C(Cl)CCCO 360.6, H-H in [H][H] (hydrogen) 435.4

O=CCC(Cl)C(F)F + O (water) → OCC(Cl)C(F)F + C=O (formaldehyde): ΔH 77.7 kJ/mol
  broken: C-C in O=CCC(Cl)C(F)F 347.6, O-H in O (water) 496.4
  formed: C-O in OCC(Cl)C(F)F 397.8, C-H in C=O (formaldehyde) 368.5

O=[N+]([O-])CC(Cl)CF + N (ammonia) → NCC(Cl)C[N+](=O)[O-] + F (hydrogen fluoride): ΔH -21.9 kJ/mol
  broken: C-F in O=[N+]([O-])CC(Cl)CF 465.3, N-H in N (ammonia) 448.6
  formed: C-N in NCC(Cl)C[N+](=O)[O-] 365.5, F-H in F (hydrogen fluoride) 570.3